Computed positions (Å), relaxed molecules. Atoms in the order of the SMILES, hydrogens last

atom x y z
C1 -0.083 1.218 -1.766
C2 0.827 0.793 -0.617
C3 1.907 1.852 -0.398
C4 1.511 -0.529 -0.955
C5 0.009 0.703 0.700
O6 -0.466 1.975 1.061
C7 -1.174 -0.251 0.626
O8 -2.300 0.203 0.603
C9 -0.959 -1.749 0.627
C10 -1.886 -2.420 1.614
F11 -1.512 -2.050 2.900
H12 -0.593 2.150 -1.530
H13 -0.837 0.460 -1.986
H14 0.509 1.372 -2.668
H15 2.497 1.969 -1.307
H16 2.580 1.558 0.408
H17 1.464 2.811 -0.140
H18 2.200 -0.374 -1.785
H19 2.091 -0.907 -0.110
H20 0.805 -1.299 -1.262
H21 0.676 0.332 1.488
H22 -1.430 1.919 1.010
H23 0.073 -2.005 0.853
H24 -1.188 -2.120 -0.375
H25 -2.914 -2.103 1.462
H26 -1.809 -3.504 1.548

SMILES: CC(C)(C)[C@@H](O)C(=O)CCF


atom x y z
C1 0.417 -1.277 3.248
Si2 0.387 -1.145 1.384
C3 1.952 -1.846 0.651
C4 -1.107 -2.009 0.681
C5 0.280 0.684 0.934
O6 0.255 0.792 -0.484
C7 0.137 2.127 -0.921
C8 -0.071 2.093 -2.416
C9 -1.429 1.544 -2.765
O10 -2.421 1.658 -2.096
O11 -1.426 0.921 -3.961
H12 1.268 -0.741 3.670
H13 0.493 -2.319 3.561
H14 -0.491 -0.864 3.688
H15 2.835 -1.352 1.060
H16 2.041 -2.913 0.856
H17 1.960 -1.707 -0.430
H18 -1.063 -3.085 0.854
H19 -1.169 -1.840 -0.395
H20 -2.027 -1.634 1.130
H21 -0.627 1.137 1.359
H22 1.134 1.243 1.342
H23 -0.717 2.608 -0.435
H24 1.044 2.689 -0.672
H25 -0.019 3.104 -2.827
H26 0.700 1.498 -2.900
H27 -2.336 0.636 -4.116

SMILES: C[Si](C)(C)COCCC(=O)O


atom x y z
C1 0.803 3.755 1.931
C2 1.012 2.806 1.009
C3 2.353 2.645 0.352
C4 -0.065 1.870 0.613
C5 -1.405 2.270 0.617
C6 -2.408 1.383 0.252
C7 -2.094 0.083 -0.128
C8 -0.765 -0.339 -0.152
C9 -0.418 -1.722 -0.551
C10 -1.103 -2.357 -1.590
C11 -0.786 -3.658 -1.959
C12 0.221 -4.348 -1.295
C13 0.912 -3.725 -0.261
C14 0.595 -2.423 0.108
C15 0.235 0.567 0.211
H16 -0.143 3.850 2.443
H17 1.590 4.444 2.203
H18 2.833 1.713 0.653
H19 2.255 2.622 -0.733
H20 3.013 3.465 0.628
H21 -1.657 3.286 0.886
H22 -3.440 1.706 0.260
H23 -2.883 -0.609 -0.391
H24 -1.875 -1.819 -2.125
H25 -1.323 -4.131 -2.770
H26 0.465 -5.362 -1.578
H27 1.691 -4.256 0.267
H28 1.120 -1.955 0.929
H29 1.266 0.244 0.170

SMILES: C=C(C)c1cccc(-c2ccccc2)c1